Bond dissociation enthalpy by substituent, calculated (isolated molecules, 298.15 K, ±0.5 kcal/mol)

substituent: molecule, product, bond dissociation enthalpy (kcal/mol)
acetyl: CC(=O)C(O)CC=O, CC(=O)[C](O)CC=O + [H], 80.1
isopropenyl: C=C(C)C(O)CC=O, C=C(C)[C](O)CC=O + [H], 81.5
2-thienyl: O=CCC(O)c1cccs1, O=CC[C](O)c1cccs1 + [H], 82.4
4-pyridyl: O=CCC(O)c1ccncc1, O=CC[C](O)c1ccncc1 + [H], 83.0
4-aminophenyl: Nc1ccc(C(O)CC=O)cc1, Nc1ccc([C](O)CC=O)cc1 + [H], 83.8
ethynyl: C#CC(O)CC=O, C#C[C](O)CC=O + [H], 84.0
propynyl: CC#CC(O)CC=O, CC#C[C](O)CC=O + [H], 84.2
phenyl: O=CCC(O)c1ccccc1, O=CC[C](O)c1ccccc1 + [H], 85.2
4-methoxyphenyl: COc1ccc(C(O)CC=O)cc1, COc1ccc([C](O)CC=O)cc1 + [H], 85.4
acetamido: CC(=O)NC(O)CC=O, CC(=O)N[C](O)CC=O + [H], 90.3
fluoromethyl: O=CCC(O)CF, O=CC[C](O)CF + [H], 93.2
cyclobutyl: O=CCC(O)C1CCC1, O=CC[C](O)C1CCC1 + [H], 93.3
allyl: C=CCC(O)CC=O, C=CC[C](O)CC=O + [H], 93.9
difluoromethyl: O=CCC(O)C(F)F, O=CC[C](O)C(F)F + [H], 94.0
benzyl: O=CCC(O)Cc1ccccc1, O=CC[C](O)Cc1ccccc1 + [H], 94.0
amino: NC(O)CC=O, N[C](O)CC=O + [H], 94.1
ethyl: CCC(O)CC=O, CC[C](O)CC=O + [H], 94.2
trifluoromethyl: O=CCC(O)C(F)(F)F, O=CC[C](O)C(F)(F)F + [H], 94.8
H: O=CCCO, O=CC[CH]O + [H], 95.0
cyclopropyl: O=CCC(O)C1CC1, O=CC[C](O)C1CC1 + [H], 95.5

dimethylamino: CN(C)c1ccccc1N, CN(C)c1c[c]ccc1N + [H], 113.1
hydroxy: Nc1ccccc1O, Nc1cc[c]cc1O + [H], 113.1
amino: Nc1ccccc1N, Nc1c[c]ccc1N + [H], 113.2
tert-butyl: CC(C)(C)c1ccccc1N, CC(C)(C)c1c[c]ccc1N + [H], 113.3
methoxy: COc1ccccc1N, COc1c[c]ccc1N + [H], 113.4
cyclopropyl: Nc1ccccc1C1CC1, Nc1cc[c]cc1C1CC1 + [H], 113.4
methyl: Cc1ccccc1N, Cc1c[c]ccc1N + [H], 113.4
benzyl: Nc1ccccc1Cc1ccccc1, Nc1cc[c]cc1Cc1ccccc1 + [H], 113.5
aminomethyl: NCc1ccccc1N, NCc1c[c]ccc1N + [H], 113.5
methylthio: CSc1ccccc1N, CSc1c[c]ccc1N + [H], 113.6
H: aniline (Nc1ccccc1), Nc1cc[c]cc1 + [H], 113.6
mercapto: Nc1ccccc1S, Nc1cc[c]cc1S + [H], 113.7
acetamido: CC(=O)Nc1ccccc1N, CC(=O)Nc1c[c]ccc1N + [H], 113.8
acetoxy: CC(=O)Oc1ccccc1N, CC(=O)Oc1c[c]ccc1N + [H], 113.8
fluoro: Nc1ccccc1F, Nc1cc[c]cc1F + [H], 113.9
ethynyl: C#Cc1ccccc1N, C#Cc1c[c]ccc1N + [H], 113.9
carbamoyl: NC(=O)c1ccccc1N, NC(=O)c1c[c]ccc1N + [H], 114.0
methoxycarbonyl: COC(=O)c1ccccc1N, COC(=O)c1c[c]ccc1N + [H], 114.1
carboxy: Nc1ccccc1C(=O)O, Nc1cc[c]cc1C(=O)O + [H], 114.2
formyl: Nc1ccccc1C=O, Nc1cc[c]cc1C=O + [H], 114.2

dimethylamino: CC(C)CCc1cccc(N(C)C)c1, CC(C)CCc1cc[c]c(N(C)C)c1 + [H], 111.4
tert-butyl: CC(C)CCc1cccc(C(C)(C)C)c1, CC(C)CCc1cc[c]c(C(C)(C)C)c1 + [H], 111.5
methylthio: CSc1cccc(CCC(C)C)c1, CSc1[c]ccc(CCC(C)C)c1 + [H], 112.4
vinyl: C=Cc1cccc(CCC(C)C)c1, C=Cc1[c]ccc(CCC(C)C)c1 + [H], 112.5
aminomethyl: CC(C)CCc1cccc(CN)c1, CC(C)CCc1cc[c]c(CN)c1 + [H], 112.7
ethyl: CCc1cccc(CCC(C)C)c1, CCc1[c]ccc(CCC(C)C)c1 + [H], 112.8
benzyl: CC(C)CCc1cccc(Cc2ccccc2)c1, CC(C)CCc1cc[c]c(Cc2ccccc2)c1 + [H], 112.8
methoxy: COc1cccc(CCC(C)C)c1, COc1[c]ccc(CCC(C)C)c1 + [H], 112.9
acetamido: CC(=O)Nc1cccc(CCC(C)C)c1, CC(=O)Nc1[c]ccc(CCC(C)C)c1 + [H], 113.2
amino: CC(C)CCc1cccc(N)c1, CC(C)CCc1cc[c]c(N)c1 + [H], 113.5
formyl: CC(C)CCc1cccc(C=O)c1, CC(C)CCc1cc[c]c(C=O)c1 + [H], 113.6
methoxycarbonyl: COC(=O)c1cccc(CCC(C)C)c1, COC(=O)c1[c]ccc(CCC(C)C)c1 + [H], 113.9
carboxy: CC(C)CCc1cccc(C(=O)O)c1, CC(C)CCc1cc[c]c(C(=O)O)c1 + [H], 114.1
ethynyl: C#Cc1cccc(CCC(C)C)c1, C#Cc1[c]ccc(CCC(C)C)c1 + [H], 114.2
bromo: CC(C)CCc1cccc(Br)c1, CC(C)CCc1cc[c]c(Br)c1 + [H], 114.3
trifluoromethyl: CC(C)CCc1cccc(C(F)(F)F)c1, CC(C)CCc1cc[c]c(C(F)(F)F)c1 + [H], 114.4
methylsulfonyl: CC(C)CCc1cccc(S(C)(=O)=O)c1, CC(C)CCc1cc[c]c(S(C)(=O)=O)c1 + [H], 114.7
cyano: CC(C)CCc1cccc(C#N)c1, CC(C)CCc1cc[c]c(C#N)c1 + [H], 114.7
fluoro: CC(C)CCc1cccc(F)c1, CC(C)CCc1cc[c]c(F)c1 + [H], 115.5
nitro: CC(C)CCc1cccc([N+](=O)[O-])c1, CC(C)CCc1cc[c]c([N+](=O)[O-])c1 + [H], 115.8